Isomers, computed (isolated molecules, 298.15 K)

**C11H15NO2 (±0.6 kcal/mol)**

| isomer | enthalpy above the lowest of these (kcal/mol) |
| --- | --- |
| CCCNC(=O)OCc1ccccc1 | 1.2 |
| CC(C)COC(=O)c1cccc(N)c1 | 0.3 |
| CCCOC(=O)[C@H](N)c1ccccc1 | 8.4 |
| COc1ccc(C(=N)CCCO)cc1 | 32.6 |
| CC(=O)NC[C@H](O)Cc1ccccc1 | 0.3 |
| CCc1cccc(C(=O)OC)c1CN | 10.4 |
| COCNC(=O)CCc1ccccc1 | 14.0 |
| COc1ccc(CC(=O)CCN)cc1 | 26.8 |
| C[C@H](CCCc1ccccc1)[N+](=O)[O-] | 67.7 |
| COCCC(=N)c1ccc(OC)cc1 | 44.0 |
| CC(C)c1cc(CO)cc(C(N)=O)c1 | 0.0 |
| CO[C@H]1Nc2ccccc2[C@@H]1CCO | 24.4 |

**C10H21BO3 (±0.2 kcal/mol)**

| isomer | enthalpy above the lowest of these (kcal/mol) |
| --- | --- |
| CC(C)(C)[C@]1(B(O)O)CCC[C@H]1CO | 0.0 |
| CC(C)(C)[C@]1(B(O)O)CCC[C@@H]1CO | 4.5 |

**C18H30N4OSi (±0.3 kcal/mol)**

| isomer | enthalpy above the lowest of these (kcal/mol) |
| --- | --- |
| C[Si](C)(C)[C@H]1[C@H]2CCCN[C@H]2CC[C@@H]1NC(=O)Nc1ccccn1 | 3.9 |
| C[Si](C)(C)[C@H]1[C@H]2CCCN[C@@H]2CC[C@@H]1NC(=O)Nc1ccccn1 | 3.2 |
| C[Si](C)(C)[C@H]1[C@@H]2CCCN[C@H]2CC[C@H]1NC(=O)Nc1ccccn1 | 0.0 |
| C[Si](C)(C)[C@H]1[C@H]2CCCN[C@@H]2CC[C@H]1NC(=O)Nc1ccccn1 | 5.3 |

**C16H24N2 (±0.3 kcal/mol)**

| isomer | enthalpy above the lowest of these (kcal/mol) |
| --- | --- |
| c1cc(CCC[C@H]2C[C@H]3CCNC[C@@H]3C2)ccn1 | 0.5 |
| c1cc(CCC[C@H]2C[C@@H]3CCNC[C@@H]3C2)ccn1 | 0.5 |
| c1cc(CCC[C@@H]2C[C@@H]3CCNC[C@@H]3C2)ccn1 | 0.0 |
| c1cc(CCC[C@H]2C[C@@H]3CCNC[C@H]3C2)ccn1 | 0.6 |

**C11H12O4 (±0.7 kcal/mol)**

| isomer | enthalpy above the lowest of these (kcal/mol) |
| --- | --- |
| COc1ccc([C@H](CC=O)C(=O)O)cc1 | 24.6 |
| CC(=O)[C@H](COc1ccccc1)C(=O)O | 19.3 |
| CC(=O)O[C@H](Cc1ccccc1)C(=O)O | 0.0 |

**C8H8O5 (±0.6 kcal/mol)**

| isomer | enthalpy above the lowest of these (kcal/mol) |
| --- | --- |
| C=C/C=C(/C(=O)O)C(=O)CC(=O)O | 0.0 |
| O=C(O)[C@H](O)C(=O)Cc1ccco1 | 5.8 |
| COC(=O)c1ccc(OC(C)=O)o1 | 8.4 |
| O=CCOC(=O)OCc1ccco1 | 22.2 |

**C15H24N2O3 (±0.3 kcal/mol)**

| isomer | enthalpy above the lowest of these (kcal/mol) |
| --- | --- |
| NC(=O)[C@H]1CC[C@]2(C(=O)NC3CCCC3)CCO[C@@H]2C1 | 0.0 |
| NC(=O)[C@H]1CC[C@@]2(C(=O)NC3CCCC3)CCO[C@@H]2C1 | 2.6 |
| NC(=O)[C@H]1CC[C@@]2(C(=O)NC3CCCC3)CCO[C@H]2C1 | 1.3 |
| NC(=O)[C@H]1CC[C@]2(C(=O)NC3CCCC3)CCO[C@H]2C1 | 2.4 |

**C7H12N2O2S (±0.2 kcal/mol)**

| isomer | enthalpy above the lowest of these (kcal/mol) |
| --- | --- |
| CS(=O)(=O)[C@H]1CCC[C@@H](C#N)N1 | 0.5 |
| CS(=O)(=O)[C@H]1CCC[C@H](C#N)N1 | 0.0 |